**Calculated bonds broken and formed (isolated molecules, 298.15 K, bond dissociation enthalpies in kJ/mol, ±2 kJ/mol)**

CC(C)c1cc(Br)oc1N + C → CC(C)C + Nc1ccc(Br)o1: ΔH 18.3 kJ/mol
  broken: C-C in CC(C)c1cc(Br)oc1N 453.9, C-H in C 438.0
  formed: C-C in CC(C)C 369.2, C-H in Nc1ccc(Br)o1 504.4